## Calculated acidities (isolated molecules, 298.15 K, machine-learned potential, ±0.6 kcal/mol)

### CC(=O)NC1CCC(O)CC1C(N)=O

| ion formed | atom | deprotonation enthalpy (kcal/mol) |
| --- | --- | --- |
| CC(=O)[N-]C1CCC(O)CC1C(N)=O | N | 343.1 |
| CC(=O)NC1CCC(O)CC1C([NH-])=O | N | 347.0 |
| CC(=O)NC1CCC(O)C[C-]1C(N)=O | C | 360.6 |
| [CH2-]C(=O)NC1CCC(O)CC1C(N)=O | C | 362.4 |

### CC(=O)NC1CCC(S)C(C2CC2)C1

| ion formed | atom | deprotonation enthalpy (kcal/mol) |
| --- | --- | --- |
| CC(=O)NC1CCC([S-])C(C2CC2)C1 | S | 342.5 |
| CC(=O)[N-]C1CCC(S)C(C2CC2)C1 | N | 354.6 |
| [CH2-]C(=O)NC1CCC(S)C(C2CC2)C1 | C | 373.0 |

### CC(=O)NC1CCC([N+](=O)[O-])CC1C(C)C

| ion formed | atom | deprotonation enthalpy (kcal/mol) |
| --- | --- | --- |
| CC(=O)[N-]C1CCC([N+](=O)[O-])CC1C(C)C | N | 348.1 |
| CC(=O)NC1CC[C-]([N+](=O)[O-])CC1C(C)C | C | 350.8 |
| [CH2-]C(=O)NC1CCC([N+](=O)[O-])CC1C(C)C | C | 367.1 |